# Bond lengths and angles (computed, isolated molecules, atoms numbered as in the SMILES, hydrogens last)

## C#C/C=N/C(=O)CCO

| bond | length (Å) |
| --- | --- |
| C1#C2 | 1.206 |
| C2-C3 | 1.426 |
| C3=N4 | 1.278 |
| N4-C5 | 1.434 |
| C5=O6 | 1.206 |
| C5-C7 | 1.502 |
| C7-C8 | 1.531 |
| C8-O9 | 1.409 |

| angle | value (degrees) |
| --- | --- |
| C1-C2-C3 | 177.3 |
| C2-C3-N4 | 121.4 |
| C3-N4-C5 | 115.0 |
| N4-C5-O6 | 121.8 |
| N4-C5-C7 | 113.3 |
| O6-C5-C7 | 124.8 |
| C5-C7-C8 | 112.8 |
| C7-C8-O9 | 113.2 |

## C=C[C@@H]1C[C@H](C(=O)OC)OC1=O

| bond | length (Å) |
| --- | --- |
| C1=C2 | 1.331 |
| C2-C3 | 1.496 |
| C3-C4 | 1.520 |
| C4-C5 | 1.533 |
| C5-C6 | 1.511 |
| C6=O7 | 1.204 |
| C6-O8 | 1.330 |
| O8-C9 | 1.435 |
| C5-O10 | 1.428 |
| O10-C11 | 1.360 |
| C11=O12 | 1.193 |
| C11-C3 | 1.523 |

| angle | value (degrees) |
| --- | --- |
| C1-C2-C3 | 124.6 |
| C2-C3-C4 | 117.9 |
| C2-C3-C11 | 112.2 |
| C4-C3-C11 | 102.6 |
| C3-C4-C5 | 101.7 |
| C4-C5-C6 | 111.5 |
| C4-C5-O10 | 105.7 |
| C6-C5-O10 | 111.6 |
| C5-C6-O7 | 122.2 |
| C5-C6-O8 | 112.6 |
| O7-C6-O8 | 125.1 |
| C6-O8-C9 | 114.4 |
| C5-O10-C11 | 110.5 |
| O10-C11-O12 | 122.5 |

## OCCCBOC(F)(F)F

| bond | length (Å) |
| --- | --- |
| O1-C2 | 1.421 |
| C2-C3 | 1.518 |
| C3-C4 | 1.524 |
| C4-B5 | 1.551 |
| B5-O6 | 1.380 |
| O6-C7 | 1.350 |
| C7-F8 | 1.322 |
| C7-F9 | 1.330 |
| C7-F10 | 1.330 |

| angle | value (degrees) |
| --- | --- |
| O1-C2-C3 | 112.5 |
| C2-C3-C4 | 112.6 |
| C3-C4-B5 | 117.0 |
| C4-B5-O6 | 117.9 |
| B5-O6-C7 | 120.9 |
| O6-C7-F8 | 108.8 |
| O6-C7-F9 | 111.9 |
| O6-C7-F10 | 111.8 |
| F8-C7-F9 | 108.2 |
| F8-C7-F10 | 108.3 |
| F9-C7-F10 | 107.7 |

## C=CCS(=O)(=O)c1ccnnn1

| bond | length (Å) |
| --- | --- |
| C1=C2 | 1.332 |
| C2-C3 | 1.494 |
| C3-S4 | 1.777 |
| S4=O5 | 1.429 |
| S4=O6 | 1.433 |
| S4-C7 | 1.791 |
| C7:C8 | 1.378 |
| C8:C9 | 1.382 |
| C9:N10 | 1.337 |
| N10:N11 | 1.320 |
| N11:N12 | 1.324 |
| N12:C7 | 1.329 |

| angle | value (degrees) |
| --- | --- |
| C1-C2-C3 | 122.5 |
| C2-C3-S4 | 111.7 |
| C3-S4-O5 | 109.0 |
| C3-S4-O6 | 109.6 |
| C3-S4-C7 | 102.5 |
| O5-S4-O6 | 120.6 |
| O5-S4-C7 | 107.8 |
| O6-S4-C7 | 105.8 |
| S4-C7-C8 | 120.5 |
| S4-C7-N12 | 116.0 |
| C8-C7-N12 | 123.4 |
| C7-C8-C9 | 113.8 |
| C8-C9-N10 | 122.3 |
| C9-N10-N11 | 120.0 |